Relaxed molecules, computed positions (Å). Atoms in the order of the SMILES, hydrogens last

C[Si](C)(C)/C(=C\CC#N)C1CC1

atom  x (Å)   y (Å)   z (Å)
C1    0.281   -2.180  0.887
Si2   0.045   -0.357  1.225
C3    -1.422  -0.077  2.355
C4    1.563   0.305   2.087
C5    -0.159  0.572   -0.410
C6    -1.176  0.395   -1.264
C7    -2.331  -0.553  -1.071
C8    -2.384  -1.551  -2.143
N9    -2.410  -2.333  -2.995
C10   0.941   1.523   -0.759
C11   2.209   0.989   -1.377
C12   1.290   1.875   -2.176
H13   1.168   -2.339  0.272
H14   0.419   -2.729  1.820
H15   -0.564  -2.625  0.361
H16   -1.587  0.989   2.511
H17   -1.225  -0.529  3.329
H18   -2.351  -0.505  1.980
H19   1.714   -0.222  3.030
H20   1.465   1.368   2.314
H21   2.458   0.174   1.480
H22   -1.210  0.960   -2.191
H23   -3.277  -0.008  -1.078
H24   -2.269  -1.082  -0.122
H25   1.100   2.312   -0.034
H26   2.219   -0.060  -1.638
H27   3.153   1.392   -1.043
H28   0.731   1.411   -2.973
H29   1.610   2.886   -2.376

O=C/C=C/C=C\Cl

atom  x (Å)   y (Å)   z (Å)
O1    -1.420  -3.279  -0.089
C2    -1.290  -2.112  0.207
C3    -0.203  -1.262  -0.281
C4    -0.123  0.027   0.098
C5    0.918   0.925   -0.344
C6    1.035   2.211   0.008
Cl7   -0.058  3.018   1.062
H8    -2.009  -1.614  0.883
H9    0.520   -1.713  -0.949
H10   -0.875  0.424   0.770
H11   1.673   0.533   -1.015
H12   1.831   2.844   -0.350